Computed positions (Å) and forces (kJ/mol/Å, ±0.9), a distorted molecule. Atoms in the order of the SMILES, hydrogens last

**C[S@@](=O)/C(O)=C\C(=O)CCO**

Energy above the relaxed shape: 350.3 kJ/mol

Positions:
C1 -0.887 1.758 1.930
S2 -1.163 0.113 2.310
O3 -2.290 -0.113 3.139
C4 -1.925 -0.402 0.769
O5 -3.152 -0.528 0.963
C6 -1.191 -0.514 -0.515
C7 0.354 -0.425 -0.494
O8 1.047 -0.074 0.425
C9 1.021 -0.811 -1.910
C10 2.567 -0.654 -1.667
O11 2.997 0.514 -1.483
H12 -1.787 2.149 1.524
H13 -0.625 2.283 2.751
H14 -0.113 1.945 1.074
H15 -3.245 -0.433 1.768
H16 -1.561 -0.892 -1.450
H17 0.722 -1.886 -2.106
H18 0.751 -0.133 -2.646
H19 2.775 -1.359 -0.838
H20 2.926 -1.270 -2.598
H21 2.831 0.785 -0.621

Forces:
C1 31.9 88.6 -450.2
S2 488.9 -242.4 -176.1
O3 -346.1 38.7 316.6
C4 599.9 60.8 -579.0
O5 -174.6 -222.9 -1262.5
C6 60.2 20.7 440.5
C7 -225.6 -41.0 -273.0
O8 18.9 28.7 93.7
C9 65.7 -121.2 393.0
C10 -305.6 -894.7 -225.5
O11 276.4 531.7 -180.2
H12 -96.0 59.1 -13.8
H13 94.1 147.5 272.5
H14 -111.4 -91.7 174.6
H15 -258.6 141.1 1296.2
H16 -70.5 2.6 5.8
H17 40.5 125.3 -14.0
H18 -97.8 106.5 -148.6
H19 15.4 23.3 -11.4
H20 42.8 173.6 126.6
H21 -48.4 65.8 215.2